Calculated electron affinities of radicals (gas phase, 298.15 K, ±0.5 kcal/mol)

radical,anion,electron affinity (kcal/mol)
Cc1c(S([NH])(=O)=O)ccnc1[N+](=O)[O-],Cc1c(S([NH-])(=O)=O)ccnc1[N+](=O)[O-],95.5
ClC1=CC=C(C2CC2)[N]1,Clc1ccc(C2CC2)[n-]1,51.6